Computed geometry (isolated molecules, Å, at the energy minimum)

**C#C[C@@H]([C@H](O)N(Cc1nnns1)C(C)C)N1CSC[C@H]1S, C12H19N5OS3**

Rotational constants (GHz): 0.412, 0.160, 0.131

40
C#C[C@@H]([C@H](O)N(Cc1nnns1)C(C)C)N1CSC[C@H]1S
C -3.40 -0.19 0.12
H -3.23 2.15 -1.39
N 0.40 0.37 3.60
S 0.69 0.27 -3.43
H -0.05 -1.19 -0.98
H -1.80 0.19 -1.21
O 1.14 1.33 0.87
H 1.17 -0.80 -4.08
H 4.18 0.55 -2.15
S -1.65 -1.01 3.79
H -2.36 1.29 2.09
N 0.63 -0.57 4.55
H 3.48 0.62 -3.79
C 0.23 0.64 0.08
H -3.85 0.19 1.04
H 1.37 0.80 1.65
C -2.18 0.62 -0.28
H -3.14 -1.23 0.28
H 2.74 -2.60 -0.91
H -3.00 2.54 0.31
C 3.41 0.15 -2.81
C 0.75 -0.74 -0.37
C 2.05 0.34 -2.18
C -1.29 1.13 1.96
S 3.61 -1.65 -2.97
N 1.99 -0.66 -1.14
H -4.17 -0.13 -0.65
C 2.35 -1.96 -1.70
N -0.34 -1.37 4.78
H 1.38 -2.87 2.64
C 1.19 -2.28 1.77
H -0.79 2.09 2.02
H -1.64 2.66 -0.81
C 0.97 -1.60 0.80
C -2.53 2.08 -0.55
N -1.09 0.44 0.69
H 1.49 -2.45 -2.17
C -0.80 0.27 3.09
H 1.96 1.33 -1.73
H 0.11 1.26 -0.82

**C/C(N)=C/[S@@](C)=O, C4H9NOS**

Rotational constants (GHz): 4.057, 1.437, 1.323

16
C/C(N)=C/[S@@](C)=O
H 0.50 0.64 1.60
O -0.75 -0.67 2.22
C -0.90 -0.22 -0.38
C -0.04 1.86 -1.43
H -0.36 2.84 -1.07
S -1.09 -1.37 0.94
H -1.55 -0.37 -1.23
H 1.08 2.05 0.83
N 0.76 1.10 0.74
H 0.39 -3.16 1.37
H -0.69 1.56 -2.25
H 0.98 1.95 -1.80
C 0.34 -2.41 0.58
H 0.19 -2.88 -0.38
H 1.23 -1.79 0.58
C -0.09 0.86 -0.31

**CCC[C@@H](C)c1ccc(N[C@@H](CCOCCO)C2CCC2)nn1, C18H31N3O2**

Rotational constants (GHz): 0.327, 0.148, 0.114

54
CCC[C@@H](C)c1ccc(N[C@@H](CCOCCO)C2CCC2)nn1
C 3.35 -3.37 -1.03
N -1.71 1.26 0.54
H -3.51 -0.86 1.76
H -4.39 0.16 -1.04
H 1.19 4.40 -0.79
C -2.45 0.52 -0.28
O 1.57 2.98 0.66
C -0.56 -0.81 -0.87
H -0.09 -1.60 -1.43
C 2.37 -2.41 -0.32
H -6.32 -0.31 2.86
C -4.55 -0.56 1.63
C 3.78 -0.31 -0.56
H -4.11 1.55 1.65
H 3.02 -3.85 -1.95
C -1.89 -0.52 -1.03
H 2.60 -4.98 0.25
C 2.88 -2.96 1.03
H 4.32 -0.66 0.32
H -5.01 -1.28 0.95
C -4.07 2.28 -1.00
H 2.60 3.47 -2.48
H -5.13 2.54 -1.09
H 4.32 -4.65 0.57
H 3.55 3.60 -0.99
H -4.81 0.11 3.67
C -5.27 -0.59 2.97
H -3.59 3.02 -0.36
H 3.48 1.61 0.41
H 4.85 1.54 -0.70
C 2.71 3.08 -1.47
H 0.79 2.47 0.91
H 0.62 2.77 -1.17
H 2.16 -3.09 1.83
C 3.82 1.20 -0.55
C 3.37 -4.21 0.27
H -5.63 1.14 0.88
N -0.42 1.00 0.69
C 2.37 -0.91 -0.61
O 3.00 1.70 -1.59
C 0.17 -0.02 0.04
H 4.32 -2.90 -1.20
H 3.72 -2.38 1.41
H 1.35 -2.79 -0.46
H 1.88 0.55 0.83
H -3.62 2.33 -1.98
C -4.59 0.83 0.99
H -5.23 -1.58 3.42
N 1.48 -0.23 0.33
C 1.43 3.34 -0.71
C -3.91 0.89 -0.38
H 4.32 -0.68 -1.43
H 1.99 -0.75 -1.62
H -2.51 -1.09 -1.71